# Computed conformers (gas phase, atoms numbered as in the SMILES, hydrogens last, ±0.004 eV)

## NCc1c(F)cccc1C#C[C@@]12CC[C@@H]1CNCO2

conformer: shape | ΔE (eV)
- 1: H20-N1-C2-C3 57°; N1-C2-C3-C4 108°; C11 on C12 axial; C13 on C12 axial; C14 on C15 axial | 0.000
- 2: H20-N1-C2-C3 63°; N1-C2-C3-C4 -104°; C11 on C12 axial; C13 on C12 axial; C14 on C15 axial | 0.014
- 3: H20-N1-C2-C3 -174°; N1-C2-C3-C4 102°; C11 on C12 axial; C13 on C12 axial; C14 on C15 axial | 0.070
- 4: H20-N1-C2-C3 172°; N1-C2-C3-C4 71°; C11 on C12 axial; C13 on C12 axial; C14 on C15 axial | 0.102
- 5: H20-N1-C2-C3 58°; N1-C2-C3-C4 -103° | 0.150

## CCNC(=O)[C@@H](N)F

- 1: C1-C2-N3-C4 82°; C2-N3-C4-O5 0°; N3-C4-C6-N7 -142°; C4-C6-N7-H16 -16° | 0.000
- 2: C1-C2-N3-C4 81°; C2-N3-C4-O5 6°; N3-C4-C6-N7 -97°; C4-C6-N7-H16 -175° | 0.005
- 3: C1-C2-N3-C4 176°; C2-N3-C4-O5 -4°; N3-C4-C6-N7 -145°; C4-C6-N7-H16 -16° | 0.015
- 4: C1-C2-N3-C4 83°; C2-N3-C4-O5 2°; N3-C4-C6-N7 31°; C4-C6-N7-H16 67° | 0.043

## CC(C)Cc1ccc([C@@H](Cl)C[C@@]2(C=O)CSCS2)cn1

- 1: C1-C2-C4-C5 -64°; C2-C4-C5-C6 106°; C7-C8-C9-Cl10 122°; C8-C9-C11-C12 59°; C9-C11-C12-C13 -74° | 0.000
- 2: C1-C2-C4-C5 -65°; C2-C4-C5-C6 89°; C7-C8-C9-Cl10 123°; C8-C9-C11-C12 57°; C9-C11-C12-C13 -75° | 0.031
- 3: C1-C2-C4-C5 173°; C2-C4-C5-C6 108°; C7-C8-C9-Cl10 130°; C8-C9-C11-C12 64°; C9-C11-C12-C13 158° | 0.052
- 4: C1-C2-C4-C5 -174°; C2-C4-C5-C6 -110°; C7-C8-C9-Cl10 -51°; C8-C9-C11-C12 59°; C9-C11-C12-C13 54° | 0.053
- 5: C1-C2-C4-C5 62°; C2-C4-C5-C6 -91°; C7-C8-C9-Cl10 -51°; C8-C9-C11-C12 59°; C9-C11-C12-C13 55° | 0.085

## CC(C)Cc1ccc([C@@H](Cl)C[C@]2(C=O)CSCS2)cn1

- 1: C1-C2-C4-C5 -61°; C2-C4-C5-C6 111°; C7-C8-C9-Cl10 -54°; C8-C9-C11-C12 177°; C9-C11-C12-C13 78° | 0.000
- 2: C1-C2-C4-C5 -177°; C2-C4-C5-C6 74°; C7-C8-C9-Cl10 126°; C8-C9-C11-C12 55°; C9-C11-C12-C13 54° | 0.008
- 3: C1-C2-C4-C5 -64°; C2-C4-C5-C6 110°; C7-C8-C9-Cl10 121°; C8-C9-C11-C12 176°; C9-C11-C12-C13 78° | 0.025
- 4: C1-C2-C4-C5 61°; C2-C4-C5-C6 75°; C7-C8-C9-Cl10 124°; C8-C9-C11-C12 59°; C9-C11-C12-C13 -73° | 0.047
- 5: C1-C2-C4-C5 -64°; C2-C4-C5-C6 107°; C7-C8-C9-Cl10 -61°; C8-C9-C11-C12 -176°; C9-C11-C12-C13 89° | 0.072

## CS[C@@H](CN)CC(=O)O

- 1: C1-S2-C3-C4 177°; S2-C3-C4-N5 65°; C3-C4-N5-H16 -74°; S2-C3-C6-C7 -37°; C3-C6-C7-O8 120°; hydrogen bond O9-H···N5 1.76 Å | 0.000
- 2: C1-S2-C3-C4 159°; S2-C3-C4-N5 -68°; C3-C4-N5-H16 -65°; S2-C3-C6-C7 166°; C3-C6-C7-O8 -14° | 0.026
- 3: C1-S2-C3-C4 70°; S2-C3-C4-N5 64°; C3-C4-N5-H16 -50°; S2-C3-C6-C7 -174°; C3-C6-C7-O8 106° | 0.029
- 4: C1-S2-C3-C4 66°; S2-C3-C4-N5 59°; C3-C4-N5-H16 -47°; S2-C3-C6-C7 168°; C3-C6-C7-O8 -19° | 0.029
- 5: C1-S2-C3-C4 80°; S2-C3-C4-N5 61°; C3-C4-N5-H16 -53°; S2-C3-C6-C7 74°; C3-C6-C7-O8 35° | 0.041

## N#Cc1cccc(CCC2CC2)c1

- 1: C6-C7-C8-C9 -78°; C7-C8-C9-C10 -63°; C8-C9-C10-C11 -81° | 0.000
- 2: C6-C7-C8-C9 -98°; C7-C8-C9-C10 61°; C8-C9-C10-C11 149° | 0.003
- 3: C6-C7-C8-C9 -100°; C7-C8-C9-C10 63°; C8-C9-C10-C11 152° | 0.003
- 4: C6-C7-C8-C9 89°; C7-C8-C9-C10 -180°; C8-C9-C10-C11 -152° | 0.010
- 5: C6-C7-C8-C9 -90°; C7-C8-C9-C10 -180°; C8-C9-C10-C11 -153° | 0.011